Distorted molecules, computed positions (Å) and forces (eV/Å, ±0.009). Atoms in the order of the SMILES, hydrogens last

N#Cc1ccc(CCO)[nH]1:

Energy above the relaxed shape: 1.60 eV

atom	x (Å)	y (Å)	z (Å)	Fx (eV/Å)	Fy (eV/Å)	Fz (eV/Å)
N1	1.56	-3.56	-2.16	-1.92	4.63	4.02
C2	1.21	-2.70	-1.34	2.65	-6.54	-5.31
C3	0.94	-1.93	-0.25	-1.74	5.70	-2.56
C4	0.78	-2.03	1.03	-0.31	-3.73	6.04
C5	0.32	-0.82	1.66	1.26	-1.93	-2.33
C6	0.25	0.07	0.65	-1.04	2.42	-1.71
C7	-0.13	1.55	0.68	-1.19	-1.13	-0.67
C8	-1.26	1.92	-0.39	1.59	-4.66	1.42
O9	-0.68	1.67	-1.70	-0.15	0.22	1.81
N10	0.52	-0.51	-0.54	1.50	-3.38	0.95
H11	0.90	-3.05	1.62	-0.11	2.37	-1.35
H12	0.17	-0.65	2.65	-0.38	0.35	2.36
H13	0.72	2.14	0.43	0.62	0.48	0.00
H14	-0.43	1.71	1.72	-0.23	0.54	-0.25
H15	-2.14	1.20	-0.18	1.08	1.28	-0.54
H16	-1.50	2.90	-0.27	-0.86	2.50	0.15
H17	-1.39	1.94	-2.24	-0.71	0.24	-1.51
H18	0.49	-0.12	-1.45	-0.09	0.64	-0.53

Bond to hydrogen, length, relaxed length, force on H away from its neighbour:
C4–H11 1.18 1.07 -2.72
C5–H12 1.02 1.07 2.42
C7–H13 1.06 1.09 0.76
C7–H14 1.09 1.10 -0.10
C8–H15 1.16 1.10 -1.72
C8–H16 1.02 1.09 2.63
O9–H17 0.93 0.96 1.49
N10–H18 0.99 1.01 0.74

O=C(O)[C@@H](F)CCF:

Energy above the relaxed shape: 0.37 eV

atom	x (Å)	y (Å)	z (Å)	Fx (eV/Å)	Fy (eV/Å)	Fz (eV/Å)
O1	-0.98	-2.20	-1.44	0.37	-0.23	-0.35
C2	-0.70	-1.69	-0.39	0.74	1.08	-2.77
O3	-1.35	-1.91	0.69	0.55	1.33	3.47
C4	0.36	-0.59	-0.20	1.03	-2.10	-0.87
F5	1.20	-0.61	-1.35	-1.13	0.38	1.13
C6	-0.24	0.75	0.04	1.09	1.04	-0.38
C7	0.87	1.78	0.30	-1.15	1.71	0.37
F8	1.56	1.54	1.49	-0.03	-0.59	-0.37
H9	-1.98	-2.57	0.58	-1.56	-1.64	-0.57
H10	1.00	-0.92	0.61	0.05	0.22	0.24
H11	-0.90	0.74	0.88	-0.45	-0.24	0.55
H12	-0.80	1.03	-0.85	-0.03	0.20	-0.03
H13	0.41	2.79	0.48	0.36	-1.07	-0.59
H14	1.56	1.83	-0.53	0.16	-0.11	0.17

Bond to hydrogen, length, relaxed length, force on H away from its neighbour:
O3–H9 0.92 0.97 2.32
C4–H10 1.08 1.08 0.14
C6–H11 1.07 1.09 0.71
C6–H12 1.09 1.09 0.09
C7–H13 1.12 1.09 -1.20
C7–H14 1.08 1.09 -0.03